Bond lengths and angles (computed, isolated molecules, atoms numbered as in the SMILES, hydrogens last)

C1CN[C@@H]2SOC[C@H]2[C@@H](SC[C@]23CCN[C@H]2NCC3)C1:

| bond | length (Å) |
| --- | --- |
| C1-C2 | 1.527 |
| C2-N3 | 1.460 |
| N3-C4 | 1.458 |
| C4-S5 | 1.811 |
| S5-O6 | 1.668 |
| O6-C7 | 1.428 |
| C7-C8 | 1.526 |
| C8-C9 | 1.529 |
| C9-S10 | 1.822 |
| S10-C11 | 1.812 |
| C11-C12 | 1.525 |
| C12-C13 | 1.540 |
| C13-C14 | 1.519 |
| C14-N15 | 1.461 |
| N15-C16 | 1.468 |
| C16-N17 | 1.453 |
| N17-C18 | 1.464 |
| C18-C19 | 1.521 |
| C9-C20 | 1.537 |
| C20-C1 | 1.534 |
| C8-C4 | 1.543 |
| C16-C12 | 1.560 |
| C19-C12 | 1.538 |

| angle | value (degrees) |
| --- | --- |
| C2-C1-C20 | 114.2 |
| C1-C2-N3 | 113.7 |
| C2-N3-C4 | 112.9 |
| N3-C4-S5 | 112.7 |
| N3-C4-C8 | 109.5 |
| S5-C4-C8 | 103.7 |
| C4-S5-O6 | 94.5 |
| S5-O6-C7 | 105.4 |
| O6-C7-C8 | 105.1 |
| C7-C8-C9 | 116.8 |
| C7-C8-C4 | 107.2 |
| C9-C8-C4 | 114.2 |
| C8-C9-S10 | 110.0 |
| C8-C9-C20 | 112.5 |

C1CNC[C@@H](C[C@@H]2CCCC[C@@H]3CSCS[C@@H]32)C1:

| bond | length (Å) |
| --- | --- |
| C1-C2 | 1.525 |
| C2-N3 | 1.459 |
| N3-C4 | 1.459 |
| C4-C5 | 1.531 |
| C5-C6 | 1.526 |
| C6-C7 | 1.532 |
| C7-C8 | 1.535 |
| C8-C9 | 1.529 |
| C9-C10 | 1.530 |
| C10-C11 | 1.529 |
| C11-C12 | 1.531 |
| C12-C13 | 1.537 |
| C13-S14 | 1.804 |
| S14-C15 | 1.818 |
| C15-S16 | 1.814 |
| S16-C17 | 1.826 |
| C5-C18 | 1.528 |
| C18-C1 | 1.524 |
| C17-C7 | 1.534 |
| C17-C12 | 1.536 |

| angle | value (degrees) |
| --- | --- |
| C2-C1-C18 | 110.2 |
| C1-C2-N3 | 113.6 |
| C2-N3-C4 | 111.8 |
| N3-C4-C5 | 114.6 |
| C4-C5-C6 | 112.3 |
| C4-C5-C18 | 109.1 |
| C6-C5-C18 | 110.4 |
| C5-C6-C7 | 115.1 |
| C6-C7-C8 | 111.5 |
| C6-C7-C17 | 110.4 |
| C8-C7-C17 | 112.8 |
| C7-C8-C9 | 114.6 |
| C8-C9-C10 | 114.6 |
| C9-C10-C11 | 114.4 |